**Deprotonation enthalpies, calculated (isolated molecules, 298.15 K, from a machine-learned potential, ±0.02 eV)**

NCN1CCN=N1:

ion formed: atom, deprotonation enthalpy (eV)
[NH-]CN1CCN=N1: N, 16.494

NN1CCN=N1:

[NH-]N1CCN=N1: N, 16.315

O=C(O)CC1CN=NN1:

O=C([O-])CC1CN=NN1: O, 14.402
O=C(O)CC1CN=N[N-]1: N, 14.650
O=C(O)[CH-]C1CN=NN1: C, 15.380

O=C(O)CN1CCN=N1:

O=C([O-])CN1CCN=N1: O, 14.530
O=C(O)[CH-]N1CCN=N1: C, 15.471